## Proton affinities, computed (gas phase, 298.15 K, ±0.03 eV)

### CS(=O)(=O)NCBr

ion formed          atom  proton affinity (eV)
CS(=O)(=[OH+])NCBr  O     8.163

### COC(=O)c1nc(OC2CC(F)(C(F)(F)F)C2)nnc1S

ion formed                                  atom  proton affinity (eV)
COC(=O)c1nc(OC2CC(F)(C(F)(F)F)C2)[nH+]nc1S  N     9.263
COC(=O)c1nc(OC2CC(F)(C(F)(F)F)C2)n[nH+]c1S  N     9.180
COC(=O)c1[nH+]c(OC2CC(F)(C(F)(F)F)C2)nnc1S  N     8.962
COC(=[OH+])c1nc(OC2CC(F)(C(F)(F)F)C2)nnc1S  O     8.650
C[OH+]C(=O)c1nc(OC2CC(F)(C(F)(F)F)C2)nnc1S  O     7.875
COC(=O)c1nc([OH+]C2CC(F)(C(F)(F)F)C2)nnc1S  O     7.649